Geometry and vibrations of C=Cc1c(Cl)ccc(CO)c1S, C9H9ClOS, computed (isolated molecules, Å, at the energy minimum):

Frequencies (harmonic, cm-1): 62, 80, 103, 110, 191, 201, 205, 228, 278, 320, 348, 363, 390, 411, 452, 475, 531, 580, 637, 651, 737, 779, 804, 837, 902, 955, 957, 972, 998, 1017, 1060, 1077, 1122, 1168, 1202, 1237, 1270, 1298, 1326, 1376, 1406, 1430, 1464, 1486, 1516, 1613, 1617, 1683, 2704, 3016, 3114, 3147, 3157, 3187, 3218, 3248, 3796
Zero-point energy: 97.9 kcal/mol
Entropy at 298.15 K (vibrations below 60 cm^-1 counted as 60): 456.8 J/(mol K)
Rotational constants (GHz): 1.148, 0.525, 0.379

21
C=Cc1c(Cl)ccc(CO)c1S
C 2.2680 1.2418 2.1567
C 1.0771 0.6593 2.0135
C 0.2759 0.6629 0.7745
C -0.1342 1.8360 0.1302
Cl 0.3079 3.3930 0.7483
C -0.9394 1.8077 -0.9997
C -1.3461 0.5872 -1.5154
C -0.9548 -0.6086 -0.9256
C -1.3651 -1.9253 -1.5334
O -0.3074 -2.5580 -2.2342
C -0.1456 -0.5562 0.2145
S 0.3329 -2.1012 0.9458
H 2.7349 1.7838 1.3467
H 2.7972 1.1905 3.0969
H 0.6503 0.1056 2.8427
H -1.2410 2.7362 -1.4596
H -1.9686 0.5602 -2.3995
H -1.7713 -2.5904 -0.7652
H -2.1498 -1.7526 -2.2662
H 0.3649 -2.7867 -1.5854
H 1.5142 -1.6852 1.4145